# Isomers (calculated, isolated molecules, 298.15 K)

## C15H23N3O2Si (±0.04 eV)

isomer                                         ΔH relative to the lowest isomer listed (eV)
CC(=O)N[C@@]1(/N=C/c2ccccc2)OCCN1[Si](C)(C)C   0.000
CO[C@@H]1C[C@](Cc2ccncn2)([Si](C)(C)CC#N)CCO1  1.496

## C4H7BrN4 (±0.018 eV)

isomer                  ΔH relative to the lowest isomer listed (eV)
CC(C)n1nnc(Br)n1        0.241
CN(C)c1nnc(Br)[nH]1     0.000
C[C@@H](CBr)c1nnn[nH]1  0.045

## C15H16FN2OP (±0.013 eV)

isomer                                    ΔH relative to the lowest isomer listed (eV)
C[P@@](c1ccncc1N)[C@H](F)CC(=O)c1ccccc1   0.000
C[P@@](c1ccncc1N)[C@@H](F)CC(=O)c1ccccc1  0.046

## C8H13NO3S (±0.01 eV)

isomer                                    ΔH relative to the lowest isomer listed (eV)
CC(C)[C@@H]1C(=O)NC(=O)[C@@H]1[S@](C)=O   0.136
CC(C)[C@@H]1C(=O)NC(=O)[C@H]1[S@](C)=O    0.000
CC(C)[C@@H]1C(=O)NC(=O)[C@@H]1[S@@](C)=O  0.151
CC(C)[C@@H]1C(=O)NC(=O)[C@H]1[S@@](C)=O   0.025

## C14H23N5O2S (±0.014 eV)

isomer                                         ΔH relative to the lowest isomer listed (eV)
CC(C)(C)[C@@H]1SCCC[C@@H]1NC(=O)N(CO)c1cncnn1  0.000
CC(C)(C)[C@@H]1SCCC[C@H]1NC(=O)N(CO)c1cncnn1   0.176

## C7H12O2 (±0.008 eV)

isomer         ΔH relative to the lowest isomer listed (eV)
C=C/C=C/OCCOC  0.000
C=C/C=C\OCCOC  0.026

## C9H15NO3S (±0.03 eV)

isomer                                        ΔH relative to the lowest isomer listed (eV)
C=C[C@@H](C[C@H](C=C)S(C)(=O)=O)C(N)=O        2.224
CCN1[C@@H](C(=O)OC)C[C@@H]2[C@H](O)S[C@@H]21  2.062
CC(=O)N[C@@H]1C=CCC[C@H]1S(C)(=O)=O           1.472
C=C[C@@H](OC/C=C\NC(C)=O)[S@](C)=O            3.110
CO[C@@H](CO)CCOc1cnsc1C                       2.892
CS(=O)(=O)[C@@H]1CCN(C2CC2)C(=O)C1            2.275
CC[C@@]1(C(=O)O)CCS[C@H](C(N)=O)C1            0.000
CS(=O)(=O)N1CC[C@@H](C2CC2)CC1=O              2.214
C[S@@](=O)[C@H]1C(=O)NC(=O)[C@@H]1C(C)(C)C    0.983
CC(=O)CCO[C@@H]1CC[C@H](C(N)=O)S1             0.992
CC(=O)N[C@@H]1CCC=C[C@H]1S(C)(=O)=O           1.446

## C5H2BrF3O (±0.02 eV)

isomer               ΔH relative to the lowest isomer listed (eV)
FC(F)(F)c1cocc1Br    0.000
FC(F)(F)c1ccc(Br)o1  0.040